# Calculated bond strengths of CC(CBr)C[N+](=O)[O-] (gas phase, 298.15 K, from a machine-learned potential, ±0.02 eV)

| bond | radicals formed | bond dissociation enthalpy (eV) |
| --- | --- | --- |
| C-H | [CH2]C(CBr)C[N+](=O)[O-] + [H] (hydrogen atom) | 4.448 |
| C-H | CC([CH]Br)C[N+](=O)[O-] + [H] (hydrogen atom) | 4.302 |
| C-H | CC([CH][N+](=O)[O-])CBr + [H] (hydrogen atom) | 4.216 |
| C-H | C[C](CBr)C[N+](=O)[O-] + [H] (hydrogen atom) | 4.099 |
| C-C | C[CH]C[N+](=O)[O-] + [CH2]Br | 3.823 |
| C-C | [CH3] (methyl radical) + O=[N+]([O-])C[CH]CBr | 3.802 |
| C-C | C[CH]CBr + [CH2][N+](=O)[O-] | 3.716 |
| C-Br | [CH2]C(C)C[N+](=O)[O-] + [Br] (bromine atom) | 3.075 |
| C-N | [CH2]C(C)CBr + O=[N+][O-] | 2.672 |